# Reaction enthalpies from bond strengths (computed, gas phase, 298.15 K, bond dissociation enthalpies in kJ/mol, ±1.8 kJ/mol)

C#CNC(C)=O + CCl → CNC(C)=O + C#CCl: ΔH 24.7 kJ/mol
  broken: N-C in C#CNC(C)=O 528.0, C-Cl in CCl 349.7
  formed: N-C in CNC(C)=O 394.4, C-Cl in C#CCl 458.6

C#COC(C)=O + S → C#CS + CC(=O)O: ΔH -67.5 kJ/mol
  broken: C-O in C#COC(C)=O 459.1, S-H in S 380.5
  formed: C-S in C#CS 449.8, O-H in CC(=O)O 457.3

C#CP(C)C + Br → C#CBr + CPC: ΔH 93.6 kJ/mol
  broken: C-P in C#CP(C)C 462.8, Br-H in Br 364.7
  formed: C-Br in C#CBr 398.6, P-H in CPC 335.3

C#CSC + Br → CBr + C#CS: ΔH 19.6 kJ/mol
  broken: C-S in C#CSC 270.8, Br-H in Br 364.7
  formed: C-Br in CBr 293.5, S-H in C#CS 322.4

C#C[Si](C)(C)C + OO → O + C[Si](C)(C)C#CO: ΔH -246.7 kJ/mol
  broken: H-C in C#C[Si](C)(C)C 547.7, O-O in OO 209.5
  formed: H-O in O 496.4, C-O in C[Si](C)(C)C#CO 507.5